Geometry (calculated, isolated molecules, Å, at the energy minimum)

19
C4H10O4S
H -0.1473 -1.8642 2.5582
H -0.8828 0.8748 -2.7661
H -1.5408 -1.7520 1.4675
C 0.0110 -0.3580 1.0669
O -0.5778 0.6228 1.8191
S 0.7171 -0.1711 -1.4176
C -0.0370 1.9181 1.5859
H -0.9525 -0.9149 -2.8772
O -0.4264 -0.1829 -0.3309
C -0.4560 -1.7071 1.5274
H 0.3607 -0.0156 -3.6897
H 1.0343 1.9290 1.7940
H -0.0218 -2.4774 0.8955
H -0.5514 2.5916 2.2626
H -0.2000 2.2276 0.5549
H 1.1012 -0.2642 1.0728
O 1.3850 -1.4317 -1.4122
O 1.4928 1.0183 -1.2769
C -0.3082 -0.0431 -2.8340

Structure: CO[C@@H](C)OS(C)(=O)=O

29
C10H14O4S
H -1.7686 1.6408 1.1986
H 1.5571 2.3422 -1.6051
C -0.2298 0.2265 0.8082
O 1.1539 -3.3347 -0.8196
C 0.5327 2.0652 -1.8343
C -0.7014 -1.8151 -0.4169
C 1.5404 -1.3570 0.3534
C 0.6336 -2.1902 -0.3111
H 0.7201 1.7295 2.9719
H -2.1495 -0.2997 0.0327
H 1.8250 0.4713 1.4086
C 0.2567 -4.2117 -1.4754
H -0.5268 -4.5510 -0.7962
O -0.2224 4.3844 -0.9901
H 0.8508 -5.0600 -1.7969
H 0.2853 2.3321 -2.8585
O -0.0548 2.6541 0.6515
C 1.1097 -0.1672 0.9074
H -0.1973 -3.7342 -2.3449
C -0.6974 1.5422 1.3606
H 0.3588 1.0081 -1.6571
S -0.5396 3.0126 -0.8105
H -0.7237 2.7341 3.1434
C -0.3562 1.7644 2.8162
H -1.4188 -2.4364 -0.9296
H -0.8190 0.9838 3.4171
O -1.8744 2.5392 -0.9858
H 2.5728 -1.6684 0.4209
C -1.1172 -0.6051 0.1415

Structure: COc1ccc([C@@H](C)OS(C)(=O)=O)cc1